Calculated isomers of C12H14N4O3S (isolated molecules, 298.15 K, from a machine-learned potential, ±1.3 kJ/mol)

isomer: relative enthalpy (kJ/mol)
C#Cc1[nH]ccc1NS(=O)(=O)[C@@H]1[C@@H](C#N)NC[C@H]1OC: 0.0
C#Cc1[nH]ccc1NS(=O)(=O)[C@@H]1[C@@H](OC)CN[C@@H]1C#N: 1.8
C#Cc1[nH]ccc1NS(=O)(=O)[C@H]1[C@@H](OC)CN[C@@H]1C#N: 6.2
C#Cc1[nH]ccc1NS(=O)(=O)[C@@H]1[C@H](C#N)NC[C@@H]1OC: 26.9